Distorted molecules, calculated positions (Å), relaxed positions (Å), forces (eV/Å, ±0.009) and work on the way back, half of force times distance (eV). Atoms in the order of the SMILES, hydrogens last

**C#C/C=C/OCF**

Positions:
C1 1.973 -0.833 2.482
C2 1.182 -0.681 1.606
C3 0.331 -0.304 0.459
C4 -0.447 0.633 0.402
O5 -1.260 1.042 -0.631
C6 -1.014 0.336 -1.844
F7 -1.492 -0.938 -1.845
H8 2.611 -0.978 3.355
H9 0.478 -1.050 -0.421
H10 -0.529 1.340 1.212
H11 -1.596 0.950 -2.569
H12 -0.035 0.430 -2.009

Relaxed positions:
C1 1.940 -0.807 2.494
C2 1.222 -0.594 1.547
C3 0.389 -0.371 0.416
C4 -0.464 0.661 0.392
O5 -1.286 1.014 -0.634
C6 -1.070 0.399 -1.854
F7 -1.509 -0.902 -1.833
H8 2.569 -0.989 3.330
H9 0.454 -1.070 -0.404
H10 -0.578 1.333 1.229
H11 -1.659 0.943 -2.584
H12 -0.007 0.384 -2.098

Forces:
C1 1.585 -0.491 2.318
C2 -1.933 1.466 -2.425
C3 6.837 -9.506 -0.674
C4 -5.493 7.470 0.181
O5 0.388 -1.406 -0.262
C6 -4.878 2.176 0.491
F7 0.410 0.198 0.175
H8 -0.562 0.053 -0.928
H9 -0.474 1.395 1.577
H10 -0.240 0.031 0.198
H11 0.420 -0.798 0.280
H12 3.939 -0.591 -0.931

Work:
C1 -0.019
C2 0.097
C3 0.531
C4 0.150
O5 0.015
C6 0.203
F7 0.001
H8 0.023
H9 0.005
H10 0.007
H11 -0.013
H12 0.110

Sum of the work: 1.112 eV. Energy above the relaxed shape: 1.058 eV

**CP(C)/C=N/Cc1ccc(C#N)cc1**

Positions:
C1 4.216 -0.424 0.156
P2 3.132 -1.942 -0.257
C3 2.610 -1.241 -1.903
C4 1.665 -1.534 0.803
N5 0.373 -1.462 0.226
C6 -0.749 -1.302 1.120
C7 -1.565 -0.030 0.687
C8 -1.996 0.786 1.595
C9 -3.022 1.755 1.236
C10 -3.069 1.979 -0.120
C11 -4.042 3.111 -0.561
N12 -4.581 4.007 -0.984
C13 -2.538 1.206 -1.096
C14 -1.691 0.120 -0.689
H15 4.311 -0.468 1.213
H16 5.069 -0.379 -0.423
H17 3.677 0.621 0.029
H18 2.036 -0.342 -1.883
H19 3.326 -1.336 -2.644
H20 1.914 -2.089 -2.323
H21 1.681 -1.460 1.790
H22 -0.209 -1.183 2.104
H23 -1.285 -2.170 1.124
H24 -1.966 0.380 2.560
H25 -3.409 2.398 1.900
H26 -2.663 1.554 -2.150
H27 -1.101 -0.445 -1.443

Relaxed positions:
C1 4.110 -0.435 0.229
P2 3.118 -1.891 -0.301
C3 2.535 -1.335 -1.943
C4 1.629 -1.545 0.686
N5 0.467 -1.479 0.172
C6 -0.649 -1.265 1.078
C7 -1.496 -0.097 0.638
C8 -2.148 0.688 1.588
C9 -2.959 1.744 1.202
C10 -3.120 2.029 -0.155
C11 -3.955 3.121 -0.563
N12 -4.630 4.003 -0.893
C13 -2.467 1.252 -1.114
C14 -1.660 0.198 -0.716
H15 4.347 -0.522 1.289
H16 5.050 -0.432 -0.321
H17 3.589 0.505 0.052
H18 2.067 -0.354 -1.889
H19 3.386 -1.303 -2.623
H20 1.811 -2.050 -2.326
H21 1.779 -1.453 1.772
H22 -0.320 -1.114 2.113
H23 -1.264 -2.170 1.056
H24 -2.019 0.471 2.640
H25 -3.462 2.353 1.940
H26 -2.596 1.481 -2.162
H27 -1.142 -0.401 -1.451

Forces:
C1 -4.019 1.460 0.812
P2 0.205 2.274 -0.476
C3 -3.207 -3.817 0.575
C4 -5.402 -0.062 -7.127
N5 5.509 -0.752 0.482
C6 3.112 3.590 1.216
C7 3.715 -5.177 -2.998
C8 -4.940 2.873 2.025
C9 4.632 -2.730 -1.748
C10 -4.452 3.324 0.331
C11 3.998 -4.582 1.679
N12 -2.080 2.901 -1.256
C13 2.378 -1.638 -1.754
C14 -1.148 2.093 -1.821
H15 1.101 -0.075 0.919
H16 1.958 -0.282 -0.770
H17 0.613 -2.176 -0.192
H18 -0.015 0.635 0.111
H19 2.082 0.546 -1.023
H20 0.556 1.592 0.816
H21 0.599 0.251 4.511
H22 -1.557 0.188 -0.110
H23 -1.780 -2.178 -0.101
H24 0.377 0.325 1.681
H25 -1.612 1.967 2.254
H26 0.145 -0.750 1.000
H27 -0.774 0.199 0.965

Work:
C1 0.235
P2 0.067
C3 0.288
C4 0.515
N5 0.252
C6 0.196
C7 0.375
C8 0.228
C9 0.191
C10 0.191
C11 0.149
N12 -0.012
C13 0.063
C14 0.088
H15 0.057
H16 -0.050
H17 0.097
H18 -0.004
H19 0.061
H20 0.001
H21 -0.010
H22 0.092
H23 -0.015
H24 0.072
H25 0.044
H26 0.026
H27 0.016

Sum of the work: 3.211 eV. Energy above the relaxed shape: 3.363 eV

**N#CC[C@@H]1C(=O)OC[C@@H]1Br**

Positions:
N1 -0.349 3.140 1.464
C2 -0.585 1.914 1.533
C3 -0.763 0.458 1.409
C4 -0.407 0.070 0.062
C5 -0.735 -1.443 -0.101
O6 -1.322 -2.024 0.557
O7 0.023 -1.885 -1.098
C8 0.828 -0.796 -1.754
C9 0.949 0.233 -0.607
Br10 2.366 -0.230 0.486
H11 0.014 0.081 2.172
H12 -1.664 0.231 1.804
H13 -1.146 0.575 -0.548
H14 0.326 -0.394 -2.553
H15 1.663 -1.161 -2.087
H16 1.089 1.191 -0.907

Relaxed positions:
N1 -0.342 3.154 1.539
C2 -0.489 2.007 1.546
C3 -0.656 0.556 1.484
C4 -0.482 0.059 0.059
C5 -0.716 -1.438 -0.070
O6 -1.419 -2.125 0.606
O7 0.006 -1.907 -1.115
C8 0.754 -0.839 -1.713
C9 0.855 0.237 -0.642
Br10 2.350 -0.151 0.545
H11 0.071 0.085 2.143
H12 -1.649 0.284 1.837
H13 -1.232 0.539 -0.581
H14 0.201 -0.459 -2.574
H15 1.712 -1.234 -2.031
H16 1.034 1.232 -1.032

Forces:
N1 -1.529 -7.709 0.532
C2 1.430 8.032 -0.618
C3 5.145 2.244 2.949
C4 -1.304 -1.501 -1.988
C5 10.949 11.636 -9.817
O6 -10.920 -10.776 11.221
O7 1.694 -0.293 -2.968
C8 -4.622 0.765 4.927
C9 -1.791 -2.323 -0.063
Br10 1.443 -0.406 1.301
H11 -1.052 0.071 -1.023
H12 -3.031 -1.251 0.524
H13 -0.019 0.224 -0.764
H14 -1.739 0.880 -1.795
H15 4.785 -2.352 -1.323
H16 0.559 2.759 -1.094

Work:
N1 -0.039
C2 0.438
C3 0.496
C4 0.060
C5 -0.019
O6 1.349
O7 0.014
C8 0.256
C9 0.081
Br10 0.011
H11 -0.015
H12 -0.047
H13 0.009
H14 0.099
H15 0.166
H16 0.110

Sum of the work: 2.967 eV. Energy above the relaxed shape: 2.796 eV